**Reaction energies (calculated, gas phase, 298.15 K, ±0.02 to 0.05 eV)**

reaction: type, reaction enthalpy (eV), Gibbs energy of reaction (eV)
C=CC=C(C(N)=O)C(=O)S(C)(=O)=O + C=CC=C ⇌ C=CC1CC=CCC1(C(N)=O)C(=O)S(C)(=O)=O: Diels-Alder reaction with 1,3-butadiene, -1.375, -0.715
C=CC=C(C(N)=O)C(=O)S(C)(=O)=O + Cl ⇌ CC(Cl)C=C(C(N)=O)C(=O)S(C)(=O)=O: addition of hydrogen chloride to the C=C bond, -0.512, -0.050
C#CNC(=O)O + CO ⇌ C#CNC(=O)OC + O: esterification with methanol, -0.208, -0.164
C#CNC(=O)O + O ⇌ C#CN + O=C(O)O: hydrolysis of the C(=O)-N bond, 0.085, 0.071
O=C(O)c1cccc(OCc2ccccc2)c1 + ClCl ⇌ O=C(O)c1cccc(OCc2cccc(Cl)c2)c1 + Cl: chlorination of the aromatic ring, -1.262, -1.224
O=C(O)c1cccc(OCc2ccccc2)c1 + O[N+](=O)[O-] ⇌ O=C(O)c1cccc(OCc2ccccc2)c1[N+](=O)[O-] + O: nitration of the aromatic ring with nitric acid, -0.890, -0.817
CS(=O)C=CC(O)c1ccc([N+](=O)[O-])cc1 + ClCl ⇌ CS(=O)C=CC(O)(Cl)c1ccc([N+](=O)[O-])cc1 + Cl: chlorination of a saturated carbon, -1.373, -1.331
CS(=O)C=CC(O)c1ccc([N+](=O)[O-])cc1 ⇌ CS(=O)C=CC(=O)c1ccc([N+](=O)[O-])cc1 + [H][H]: loss of hydrogen from the alcohol, 0.605, 0.187
CCC(=O)C=CCCO + ClCl ⇌ CC(Cl)C(=O)C=CCCO + Cl: chlorination of a saturated carbon, -1.223, -1.221
CCC(=O)C=CCCO + [H][H] ⇌ CCC(=O)CCCCO: hydrogenation of the C=C bond, -1.184, -0.809
COC(=O)c1cocc1C#N + C ⇌ COC=O + Cc1cocc1C#N: exchange of groups with methane, 0.280, 0.176
COC(=O)c1cocc1C#N + ClCl ⇌ COC(=O)c1coc(Cl)c1C#N + Cl: chlorination of the aromatic ring, -1.091, -1.072
CC(=O)Oc1ccc2ccc(C=O)cc2n1 + [H][H] ⇌ CC(=O)Oc1ccc2ccc(CO)cc2n1: hydrogenation of the C=O bond, -0.618, -0.253
CC(=O)Oc1ccc2ccc(C=O)cc2n1 + CO ⇌ COC(O)c1ccc2ccc(OC(C)=O)nc2c1: addition of methanol to the carbonyl group, -0.356, 0.197
NC(=O)c1cc(C=O)[nH]n1 + C#N ⇌ N#CC(O)c1cc(C(N)=O)n[nH]1: addition of hydrogen cyanide to the carbonyl group, -0.313, 0.154
NC(=O)c1cc(C=O)[nH]n1 + NO ⇌ NC(=O)c1cc(C=NO)[nH]n1 + O: oxime formation, -0.627, -0.554
BrC(Cc1nnsn1)n1cnnn1 + ClCl ⇌ Clc1nnnn1C(Br)Cc1nnsn1 + Cl: chlorination of the aromatic ring, -1.080, -1.038
BrC(Cc1nnsn1)n1cnnn1 + N ⇌ NC(Cc1nnsn1)n1cnnn1 + Br: exchange of bromine for amino, -0.163, -0.135
C=CCN(C=O)Cc1ccco1 + Br ⇌ O=CN(CCCBr)Cc1ccco1: addition of hydrogen bromide to the C=C bond, -0.727, -0.251
C=CCN(C=O)Cc1ccco1 + Br ⇌ CC(Br)CN(C=O)Cc1ccco1: addition of hydrogen bromide to the C=C bond, -0.897, -0.408